**Vibrations (computed, gas phase, harmonic)**

O=CCNC(=O)NCBr, C4H7BrN2O2

Vibrational wavenumbers, cm⁻¹: 24, 52, 74, 113, 152, 224, 264, 292, 330, 461, 508, 543, 598, 680, 732, 753, 780, 919, 935, 1046, 1099, 1146, 1204, 1242, 1254, 1266, 1298, 1375, 1412, 1472, 1487, 1523, 1562, 1770, 1787, 2978, 3029, 3056, 3140, 3223, 3594, 3618
Zero-point energy: 317.1 kJ/mol
Entropy at 298.15 K (vibrations below 60 cm^-1 counted as 60): 426.6 J/(mol K)
Rotational constants (GHz): 3.437, 0.366, 0.359

Cl[C@@H]1C=C[C@H](c2ccccc2)C=C1, C12H11Cl

Vibrational wavenumbers, cm⁻¹: 29, 32, 99, 133, 226, 274, 281, 288, 410, 436, 443, 549, 558, 575, 595, 627, 699, 711, 753, 777, 810, 860, 874, 902, 929, 930, 989, 989, 996, 1001, 1007, 1019, 1026, 1050, 1101, 1122, 1173, 1187, 1200, 1214, 1218, 1233, 1254, 1338, 1352, 1367, 1378, 1416, 1442, 1488, 1530, 1634, 1650, 1683, 1727, 3018, 3090, 3167, 3168, 3169, 3171, 3186, 3190, 3192, 3196, 3208
Zero-point energy: 510.4 kJ/mol
Entropy at 298.15 K (vibrations below 60 cm^-1 counted as 60): 432.3 J/(mol K)
Rotational constants (GHz): 1.492, 0.421, 0.374

C[Si](C)(C)c1cncnc1Nc1nn[nH]n1, C8H13N7Si

Vibrational wavenumbers, cm⁻¹: 15, 29, 48, 75, 85, 131, 141, 153, 174, 179, 196, 204, 211, 250, 287, 302, 363, 392, 407, 429, 474, 569, 574, 636, 652, 684, 701, 706, 721, 745, 766, 770, 773, 807, 840, 864, 869, 872, 934, 961, 1019, 1030, 1066, 1079, 1162, 1173, 1183, 1225, 1260, 1284, 1294, 1298, 1308, 1325, 1355, 1430, 1440, 1456, 1458, 1462, 1470, 1474, 1477, 1479, 1564, 1586, 1607, 1643, 3024, 3028, 3030, 3099, 3110, 3111, 3113, 3115, 3119, 3172, 3185, 3632, 3667
Zero-point energy: 586.2 kJ/mol
Entropy at 298.15 K (vibrations below 60 cm^-1 counted as 60): 547.7 J/(mol K)
Rotational constants (GHz): 0.743, 0.326, 0.246

N#C[C@](N)(COC(F)(F)F)C(F)(F)F, C5H4F6N2O

Vibrational wavenumbers, cm⁻¹: 17, 46, 70, 90, 120, 148, 174, 215, 237, 273, 299, 340, 397, 416, 440, 452, 464, 553, 566, 608, 626, 630, 662, 739, 768, 867, 906, 952, 1008, 1115, 1140, 1203, 1212, 1235, 1250, 1261, 1308, 1317, 1325, 1375, 1448, 1520, 1666, 2288, 3086, 3156, 3521, 3608
Zero-point energy: 281.8 kJ/mol
Entropy at 298.15 K (vibrations below 60 cm^-1 counted as 60): 482.4 J/(mol K)
Rotational constants (GHz): 1.232, 0.388, 0.359

CC(=O)O[C@H]1N[C@@H]1C1CCC1, C8H13NO2

Vibrational wavenumbers, cm⁻¹: 40, 62, 67, 88, 105, 152, 156, 263, 300, 401, 412, 441, 540, 607, 634, 677, 778, 788, 866, 888, 912, 938, 955, 958, 971, 999, 1018, 1046, 1072, 1079, 1101, 1133, 1139, 1206, 1216, 1234, 1257, 1259, 1261, 1271, 1274, 1287, 1299, 1328, 1393, 1412, 1481, 1483, 1488, 1492, 1499, 1521, 1812, 3037, 3058, 3062, 3066, 3071, 3118, 3122, 3136, 3144, 3147, 3182, 3186, 3511
Zero-point energy: 537.7 kJ/mol
Entropy at 298.15 K (vibrations below 60 cm^-1 counted as 60): 447.0 J/(mol K)
Rotational constants (GHz): 3.589, 0.443, 0.427

FC(F)c1nnno1, C2HF2N3O

Vibrational wavenumbers, cm⁻¹: 49, 145, 201, 386, 425, 593, 654, 687, 781, 819, 960, 1037, 1074, 1140, 1160, 1386, 1387, 1415, 1441, 1616, 3139
Zero-point energy: 122.6 kJ/mol
Entropy at 298.15 K (vibrations below 60 cm^-1 counted as 60): 340.4 J/(mol K)
Rotational constants (GHz): 5.201, 1.432, 1.404